Electron affinities of radicals (calculated, gas phase, 298.15 K, ±0.02 eV)

{"radical": "CC(C)CCC[CH]C#N", "anion": "CC(C)CCC[CH-]C#N", "electron_affinity_ev": 1.461}